Computed enthalpies of isomers (gas phase, 298.15 K)

C12H20N2OS (±0.3 kcal/mol):

| isomer | relative enthalpy (kcal/mol) |
| --- | --- |
| O=C(NC1CCC1)N[C@]12CC[C@H]1CCCS2 | 0.0 |
| O=C(NC1CCC1)N[C@]12CC[C@@H]1CCCS2 | 6.9 |

C6H8F3NO2 (±0.5 kcal/mol):

| isomer | relative enthalpy (kcal/mol) |
| --- | --- |
| O=C1C[C@H](C(F)(F)F)CN1CO | 0.0 |
| O=C1C[C@H](O)CCN1C(F)(F)F | 6.2 |
| N[C@H]1CC[C@H](OC(F)(F)F)C1=O | 17.3 |
| COC[C@H]1C(=O)N[C@@H]1C(F)(F)F | 29.3 |
| O=C1C[C@H](C(F)(F)F)CCN1O | 30.1 |
| CON1C[C@H](C(F)(F)F)CC1=O | 45.1 |